**Geometry and vibrations of FCc1ccnc(-c2ccco2)n1, C9H7FN2O, computed (gas phase, Å, at the energy minimum)**

Vibrational wavenumbers, cm⁻¹: 53, 68, 107, 108, 187, 221, 255, 323, 398, 434, 509, 578, 609, 620, 682, 723, 762, 809, 845, 853, 860, 895, 900, 949, 1004, 1008, 1027, 1045, 1090, 1107, 1109, 1147, 1207, 1226, 1258, 1264, 1297, 1353, 1379, 1418, 1441, 1485, 1499, 1534, 1614, 1621, 1636, 3070, 3124, 3178, 3236, 3264, 3281, 3291
Zero-point energy: 92.9 kcal/mol
Entropy at 298.15 K (vibrations below 60 cm^-1 counted as 60): 426.0 J/(mol K)
Rotational constants (GHz): 2.136, 0.438, 0.364

20
FCc1ccnc(-c2ccco2)n1 C9H7FN2O
C -2.021 -0.909 -1.037
H 2.410 1.999 3.048
H -3.070 -1.161 -1.127
C 1.289 -1.117 -2.821
C -1.124 -1.220 -2.051
N 0.589 -0.237 -0.717
C -0.696 1.065 2.506
C 1.430 1.654 2.775
H 1.743 -0.175 -3.126
H 0.017 2.121 4.361
N -1.659 -0.295 0.084
H -1.750 0.902 2.636
C 0.222 1.696 3.396
O 1.335 1.047 1.569
C 0.194 -0.854 -1.831
C -0.358 0.015 0.188
F 0.795 -1.753 -3.942
H 2.051 -1.750 -2.369
H -1.428 -1.718 -2.958
C 0.032 0.692 1.415